Distorted molecules, calculated forces (meV/Å, ±9) and positions (Å). Atoms in the order of the SMILES, hydrogens last

C/N=C(/CN)CB(O)O

Energy above the relaxed shape: 10271 meV

| atom | Fx (meV/Å) | Fy (meV/Å) | Fz (meV/Å) | x (Å) | y (Å) | z (Å) |
| --- | --- | --- | --- | --- | --- | --- |
| C1 | -260 | -2722 | -1891 | -1.802 | -1.057 | 0.865 |
| N2 | -4209 | 2494 | -4049 | -1.381 | 0.211 | 0.381 |
| C3 | -1492 | -10106 | 9346 | -0.271 | 0.722 | -0.071 |
| C4 | -2450 | 387 | -9550 | 0.023 | 1.990 | -0.416 |
| N5 | 7225 | 593 | -5320 | -1.154 | 2.595 | -1.088 |
| C6 | 8336 | 1666 | -7189 | 0.603 | -0.079 | 0.939 |
| B7 | -994 | -1799 | 7679 | 1.680 | -1.246 | -0.412 |
| O8 | -16896 | 17770 | 11013 | 1.395 | -1.179 | -1.640 |
| O9 | -1480 | 2804 | 2706 | 2.343 | -2.464 | 0.082 |
| H10 | 3075 | 1164 | 1497 | -2.973 | -1.335 | 0.500 |
| H11 | -764 | -536 | -252 | -1.606 | -1.016 | 1.950 |
| H12 | -933 | 2482 | 1142 | -1.206 | -2.044 | 0.409 |
| H13 | -556 | 757 | 754 | 0.835 | 1.864 | -1.197 |
| H14 | 2432 | 4142 | 5509 | 0.358 | 2.466 | 0.328 |
| H15 | 1031 | 33 | 23 | -1.472 | 2.056 | -1.896 |
| H16 | -6953 | 125 | 5664 | -1.911 | 2.595 | -0.637 |
| H17 | -617 | 535 | -162 | 1.605 | 0.402 | 1.142 |
| H18 | -2127 | -2115 | 2451 | 0.612 | -0.713 | 1.721 |
| H19 | 16839 | -17350 | -15849 | 1.838 | -1.618 | -2.019 |
| H20 | 793 | -324 | -3521 | 2.187 | -2.409 | 1.124 |

Nc1ccc(CC(=O)NCc2ccncc2)cc1

Energy above the relaxed shape: 11187 meV

| atom | Fx (meV/Å) | Fy (meV/Å) | Fz (meV/Å) | x (Å) | y (Å) | z (Å) |
| --- | --- | --- | --- | --- | --- | --- |
| N1 | 178 | 11090 | -319 | 0.758 | 4.571 | 0.751 |
| C2 | -2217 | -4372 | 1353 | 0.824 | 3.373 | 1.230 |
| C3 | -4838 | 1711 | -600 | 2.056 | 2.694 | 1.475 |
| C4 | 12639 | 3045 | 218 | 1.793 | 1.392 | 1.881 |
| C5 | -2507 | -8130 | 143 | 0.668 | 0.864 | 2.102 |
| C6 | 1797 | -2859 | 6595 | 0.713 | -0.653 | 2.258 |
| C7 | 3320 | 22863 | -1841 | 0.892 | -1.854 | 1.243 |
| O8 | -6363 | -20164 | 2774 | 0.467 | -2.812 | 1.348 |
| N9 | -710 | -9533 | -6040 | 0.982 | -1.126 | 0.124 |
| C10 | 6249 | -1677 | 2799 | 0.808 | -1.996 | -1.310 |
| C11 | -862 | -375 | 5210 | -0.441 | -2.071 | -1.993 |
| C12 | 6070 | -326 | 3495 | -1.643 | -2.507 | -1.283 |
| C13 | -9475 | -3637 | 397 | -2.756 | -2.391 | -1.891 |
| N14 | 3736 | 488 | 1820 | -3.105 | -2.153 | -3.222 |
| C15 | -4 | 4332 | -3829 | -1.953 | -1.756 | -3.728 |
| C16 | -6787 | -1551 | -4562 | -0.559 | -1.445 | -3.104 |
| C17 | -6475 | 2887 | -1695 | -0.476 | 1.361 | 1.674 |
| C18 | 4445 | -2066 | 1157 | -0.507 | 2.716 | 1.285 |
| H19 | 1895 | -2808 | -812 | -0.103 | 5.242 | 0.997 |
| H20 | -1729 | -3482 | -793 | 1.536 | 5.389 | 0.989 |
| H21 | 1677 | -946 | 303 | 2.801 | 3.431 | 1.267 |
| H22 | -3595 | 430 | -402 | 2.931 | 0.892 | 2.109 |
| H23 | 346 | 605 | -1587 | -0.039 | -1.034 | 3.048 |
| H24 | -929 | 1187 | -708 | 1.622 | -0.958 | 2.935 |
| H25 | 1165 | 7137 | -626 | 1.082 | -0.278 | -0.145 |
| H26 | -1916 | -1011 | 2258 | 1.658 | -1.588 | -2.095 |
| H27 | -896 | 3084 | -1421 | 1.166 | -3.133 | -0.887 |
| H28 | -722 | 769 | -2639 | -1.477 | -2.868 | -0.165 |
| H29 | 2208 | 1588 | -962 | -3.717 | -2.881 | -1.330 |
| H30 | 1328 | -1533 | 1592 | -2.207 | -1.208 | -4.755 |
| H31 | 2072 | 1132 | -1253 | 0.113 | -1.121 | -3.795 |
| H32 | 2564 | 1179 | 604 | -1.499 | 0.754 | 1.567 |
| H33 | -1663 | 944 | -626 | -1.349 | 3.246 | 1.020 |

N/C=C/C=C/c1ccc(N)cc1

Energy above the relaxed shape: 3528 meV

| atom | Fx (meV/Å) | Fy (meV/Å) | Fz (meV/Å) | x (Å) | y (Å) | z (Å) |
| --- | --- | --- | --- | --- | --- | --- |
| N1 | 551 | -223 | 2174 | 4.296 | -3.393 | -0.122 |
| C2 | 604 | 420 | -3395 | 3.229 | -2.577 | 0.289 |
| C3 | -1210 | -1045 | 11473 | 2.448 | -1.902 | -0.704 |
| C4 | -1775 | 2895 | -11261 | 1.272 | -1.290 | 0.096 |
| C5 | 2613 | -1595 | 1908 | 0.377 | -0.457 | -0.809 |
| C6 | 1822 | -2224 | -313 | -0.665 | 0.510 | -0.324 |
| C7 | 2310 | -1417 | -3327 | -1.458 | 1.109 | -1.268 |
| C8 | 625 | 96 | 3435 | -2.462 | 1.928 | -0.947 |
| C9 | -3348 | -6 | 1154 | -2.684 | 2.187 | 0.408 |
| N10 | 3886 | -4237 | 3769 | -3.888 | 2.942 | 0.823 |
| C11 | 312 | 2330 | -311 | -2.035 | 1.420 | 1.413 |
| C12 | 2171 | -2336 | 1465 | -0.950 | 0.711 | 1.027 |
| H13 | 151 | 182 | -1086 | 4.590 | -3.309 | -1.057 |
| H14 | -961 | 176 | -509 | 5.109 | -3.487 | 0.506 |
| H15 | -506 | 163 | -1158 | 3.134 | -2.537 | 1.395 |
| H16 | 342 | 49 | -3842 | 2.597 | -1.888 | -1.684 |
| H17 | 308 | 158 | 4433 | 1.122 | -0.974 | 1.021 |
| H18 | -665 | -103 | 2046 | 0.614 | -0.463 | -1.945 |
| H19 | -862 | 406 | 2121 | -1.166 | 0.900 | -2.382 |
| H20 | -2331 | 1788 | -2486 | -3.036 | 2.275 | -1.684 |
| H21 | -1292 | 3326 | -2598 | -4.184 | 3.561 | 0.196 |
| H22 | -661 | 171 | -1606 | -3.729 | 3.243 | 1.809 |
| H23 | -739 | -26 | -219 | -2.090 | 1.643 | 2.477 |
| H24 | -1344 | 1050 | -1867 | -0.301 | 0.194 | 1.864 |

C=C[C@H](S)OC(=O)CCCO

Energy above the relaxed shape: 1080 meV

| atom | Fx (meV/Å) | Fy (meV/Å) | Fz (meV/Å) | x (Å) | y (Å) | z (Å) |
| --- | --- | --- | --- | --- | --- | --- |
| C1 | 2083 | 1455 | -688 | -2.000 | 0.977 | 3.365 |
| C2 | -2015 | -888 | 2070 | -2.316 | 0.612 | 2.116 |
| C3 | 2497 | 3059 | -1840 | -1.582 | 1.022 | 0.978 |
| S4 | 895 | -811 | 307 | -2.638 | 2.198 | -0.122 |
| O5 | 409 | 1088 | -491 | -1.137 | -0.131 | 0.274 |
| C6 | 111 | -1861 | -624 | -0.179 | 0.126 | -0.657 |
| O7 | -577 | -156 | 630 | 0.317 | 1.187 | -0.949 |
| C8 | 216 | 1157 | 1491 | 0.165 | -1.209 | -1.367 |
| C9 | 1363 | -4729 | -502 | 1.526 | -1.117 | -1.970 |
| C10 | -1070 | 4066 | -344 | 2.741 | -1.339 | -1.036 |
| O11 | 898 | -3204 | -155 | 2.696 | -0.294 | 0.046 |
| H12 | -776 | -474 | 646 | -2.530 | 0.721 | 4.237 |
| H13 | -1417 | -1124 | -544 | -1.090 | 1.650 | 3.569 |
| H14 | 609 | 343 | 336 | -3.208 | -0.011 | 1.902 |
| H15 | -1516 | -1338 | -452 | -0.668 | 1.690 | 1.252 |
| H16 | -448 | -181 | 497 | -1.614 | 2.514 | -0.968 |
| H17 | -356 | 292 | -99 | 0.181 | -2.025 | -0.632 |
| H18 | 17 | -96 | -295 | -0.643 | -1.386 | -2.066 |
| H19 | -264 | 859 | 878 | 1.633 | -1.996 | -2.704 |
| H20 | 120 | 3004 | -1601 | 1.721 | -0.348 | -2.595 |
| H21 | 340 | -1622 | 1067 | 2.607 | -2.257 | -0.574 |
| H22 | -635 | -358 | 656 | 3.677 | -1.227 | -1.633 |
| H23 | -486 | 1519 | -942 | 2.441 | 0.507 | -0.348 |

O=C(O)[C@H](F)NC(F)F

Energy above the relaxed shape: 4570 meV

| atom | Fx (meV/Å) | Fy (meV/Å) | Fz (meV/Å) | x (Å) | y (Å) | z (Å) |
| --- | --- | --- | --- | --- | --- | --- |
| O1 | 9796 | 10624 | -11396 | 0.807 | 2.279 | -0.038 |
| C2 | -11748 | -8551 | 13318 | 0.301 | 1.552 | 0.534 |
| O3 | -88 | -1465 | 71 | -0.452 | 2.057 | 1.695 |
| C4 | 769 | 3489 | -2775 | 0.031 | 0.031 | 0.573 |
| F5 | 1985 | -1907 | 1084 | 1.071 | -0.333 | 1.319 |
| N6 | -4489 | -6457 | 4871 | 0.063 | -0.221 | -0.833 |
| C7 | -5874 | 10211 | -3208 | -0.101 | -1.724 | -1.123 |
| F8 | 8693 | -8022 | 5119 | 0.447 | -2.621 | -0.624 |
| F9 | -5378 | 33 | 797 | -1.331 | -1.983 | -0.824 |
| H10 | 312 | -76 | -503 | -0.305 | 2.991 | 1.878 |
| H11 | -270 | 297 | -308 | -0.869 | -0.328 | 1.052 |
| H12 | 5341 | 2741 | -2942 | 0.740 | -0.047 | -1.413 |
| H13 | 950 | -918 | -4128 | -0.093 | -1.595 | -2.119 |

CC/C=N/Cc1ccc(C)cc1

Energy above the relaxed shape: 2957 meV

| atom | Fx (meV/Å) | Fy (meV/Å) | Fz (meV/Å) | x (Å) | y (Å) | z (Å) |
| --- | --- | --- | --- | --- | --- | --- |
| C1 | 51 | 3151 | -4327 | -2.985 | 2.739 | 0.339 |
| C2 | 3246 | 1712 | -374 | -2.119 | 2.923 | 1.506 |
| C3 | 294 | -3872 | -1243 | -1.291 | 1.754 | 1.854 |
| N4 | -1595 | 5354 | 579 | -1.382 | 0.590 | 1.202 |
| C5 | 3613 | -1101 | 3795 | -0.580 | -0.455 | 1.555 |
| C6 | -2906 | 1370 | 2905 | 0.400 | -0.910 | 0.448 |
| C7 | 4878 | -3792 | -2143 | 1.706 | -0.919 | 0.734 |
| C8 | -10215 | 3334 | -217 | 2.634 | -1.576 | -0.314 |
| C9 | 789 | -1521 | -1392 | 1.982 | -1.764 | -1.550 |
| C10 | 1996 | 1984 | 1431 | 2.857 | -2.275 | -2.722 |
| C11 | 2711 | 2303 | 4335 | 0.541 | -1.739 | -1.803 |
| C12 | 2459 | -1837 | -3354 | -0.210 | -1.203 | -0.731 |
| H13 | 1127 | -2136 | 1040 | -3.542 | 3.755 | 0.014 |
| H14 | -972 | -1154 | 312 | -3.721 | 2.002 | 0.435 |
| H15 | -957 | 157 | 1953 | -2.379 | 2.505 | -0.637 |
| H16 | -1862 | -1560 | 135 | -1.290 | 3.780 | 1.337 |
| H17 | -760 | 343 | 1035 | -2.626 | 3.257 | 2.370 |
| H18 | -308 | -87 | -315 | -0.559 | 1.854 | 2.682 |
| H19 | 462 | 6 | -868 | -1.217 | -1.243 | 2.018 |
| H20 | -1439 | -511 | -1727 | 0.152 | -0.164 | 2.494 |
| H21 | -770 | 754 | 42 | 2.196 | -0.908 | 1.707 |
| H22 | 5827 | -711 | 797 | 3.572 | -1.698 | -0.145 |
| H23 | -147 | -2074 | -272 | 2.753 | -3.305 | -2.768 |
| H24 | -343 | 323 | -155 | 2.634 | -1.868 | -3.695 |
| H25 | -2023 | -276 | -231 | 3.991 | -2.067 | -2.534 |
| H26 | -764 | -508 | -1831 | 0.182 | -1.818 | -2.765 |
| H27 | -2390 | 348 | 89 | -1.198 | -0.998 | -0.905 |

C#Cc1ccc(C=C)[nH]1

Energy above the relaxed shape: 656 meV

| atom | Fx (meV/Å) | Fy (meV/Å) | Fz (meV/Å) | x (Å) | y (Å) | z (Å) |
| --- | --- | --- | --- | --- | --- | --- |
| C1 | -29 | 0 | -18 | -3.103 | 1.367 | -1.797 |
| C2 | 36 | -18 | 16 | -2.171 | 1.159 | -1.059 |
| C3 | -40 | 112 | 65 | -1.073 | 0.902 | -0.204 |
| C4 | -18 | 22 | 11 | -0.613 | 1.583 | 0.907 |
| C5 | -182 | 70 | -108 | 0.523 | 0.891 | 1.379 |
| C6 | 1429 | -318 | 1111 | 0.736 | -0.197 | 0.550 |
| C7 | -6553 | -2077 | -8518 | 1.855 | -1.189 | 0.712 |
| C8 | 839 | 1763 | 2537 | 1.925 | -2.237 | -0.224 |
| N9 | 419 | -404 | 25 | -0.243 | -0.173 | -0.405 |
| H10 | 15 | 1 | 10 | -3.928 | 1.556 | -2.439 |
| H11 | -20 | 17 | -8 | -1.059 | 2.472 | 1.316 |
| H12 | 1 | -2 | -5 | 1.130 | 1.146 | 2.231 |
| H13 | 4183 | 725 | 4864 | 2.471 | -1.079 | 1.431 |
| H14 | 18 | -189 | -167 | 2.731 | -2.940 | -0.095 |
| H15 | -84 | 292 | 193 | 1.256 | -2.411 | -1.057 |
| H16 | -14 | 8 | -8 | -0.352 | -0.835 | -1.150 |

CO/C(Cc1ccccc1)=N/O

Energy above the relaxed shape: 1276 meV

| atom | Fx (meV/Å) | Fy (meV/Å) | Fz (meV/Å) | x (Å) | y (Å) | z (Å) |
| --- | --- | --- | --- | --- | --- | --- |
| C1 | 3385 | -4303 | 2082 | 2.660 | -0.668 | -1.984 |
| O2 | -1297 | 261 | 701 | 1.311 | -0.467 | -1.946 |
| C3 | -3068 | 134 | 233 | 0.669 | -1.206 | -1.026 |
| C4 | 1411 | 1763 | 19 | -0.829 | -0.935 | -0.865 |
| C5 | -1419 | -2174 | 1806 | -0.968 | 0.263 | 0.093 |
| C6 | 1098 | 2618 | -99 | -1.311 | 0.005 | 1.446 |
| C7 | 161 | -3722 | -1657 | -1.419 | 1.110 | 2.387 |
| C8 | -326 | 2384 | -2515 | -1.297 | 2.351 | 1.934 |
| C9 | -393 | -24 | 3776 | -1.088 | 2.635 | 0.512 |
| C10 | 792 | 1251 | -2736 | -0.923 | 1.572 | -0.302 |
| N11 | 2069 | -1731 | 1158 | 1.254 | -2.059 | -0.332 |
| O12 | 1366 | -825 | 141 | 0.430 | -2.757 | 0.609 |
| H13 | 619 | 1564 | -1522 | 3.104 | -0.029 | -2.656 |
| H14 | -708 | 2221 | 525 | 2.926 | -1.784 | -2.320 |
| H15 | -1762 | 231 | -1680 | 3.268 | -0.610 | -0.969 |
| H16 | -503 | 28 | -295 | -1.162 | -0.652 | -1.850 |
| H17 | 184 | -270 | -129 | -1.374 | -1.774 | -0.462 |
| H18 | -231 | -1415 | 235 | -1.302 | -0.964 | 1.837 |
| H19 | -160 | -178 | 485 | -1.602 | 0.915 | 3.418 |
| H20 | 286 | 1171 | 219 | -1.557 | 3.090 | 2.648 |
| H21 | -1 | 98 | -90 | -1.044 | 3.650 | 0.162 |
| H22 | -144 | -707 | 262 | -0.703 | 1.868 | -1.340 |
| H23 | -1360 | 1623 | -917 | 1.083 | -3.437 | 0.978 |